# Vibrations (computed, gas phase, harmonic)

## C#C[C@H]1CCCc2nscc2[C@@H](S(=O)(=O)CCOP(C)C)O1, C14H20NO4PS2

Harmonic vibrations (cm^-1): 23, 26, 40, 49, 64, 81, 86, 104, 110, 124, 136, 171, 188, 210, 214, 226, 238, 244, 250, 263, 268, 279, 290, 321, 334, 367, 388, 402, 420, 454, 474, 487, 513, 525, 561, 585, 599, 649, 676, 681, 700, 716, 726, 728, 743, 775, 807, 820, 832, 834, 860, 865, 879, 882, 891, 904, 911, 962, 975, 979, 1022, 1048, 1059, 1080, 1110, 1130, 1130, 1167, 1174, 1183, 1213, 1218, 1247, 1269, 1278, 1293, 1310, 1324, 1324, 1344, 1351, 1363, 1380, 1386, 1387, 1403, 1415, 1419, 1430, 1453, 1457, 1465, 1467, 1478, 1487, 1490, 1497, 1516, 1561, 2173, 3020, 3026, 3028, 3032, 3034, 3036, 3047, 3068, 3070, 3085, 3086, 3099, 3116, 3119, 3126, 3127, 3140, 3154, 3237, 3459
Zero-point energy: 8.959 eV
Entropy at 298.15 K (vibrations below 60 cm^-1 counted as 60): 671.0 J/(mol K)
Rotational constants (GHz): 0.315, 0.175, 0.146

## O=C(Cl)/C=C\CO, C4H5ClO2

Harmonic vibrations (cm^-1): 33, 127, 146, 262, 281, 336, 345, 453, 570, 621, 765, 824, 972, 996, 1051, 1052, 1091, 1209, 1260, 1265, 1395, 1459, 1489, 1674, 1800, 3023, 3058, 3180, 3230, 3865
Zero-point energy: 2.345 eV
Entropy at 298.15 K (vibrations below 60 cm^-1 counted as 60): 364.6 J/(mol K)
Rotational constants (GHz): 7.830, 0.920, 0.828

## COC(=O)c1nncc([C@H](C)CS(N)(=O)=O)c1Cl, C9H12ClN3O4S

Harmonic vibrations (cm^-1): 17, 28, 40, 47, 77, 99, 143, 148, 151, 176, 189, 202, 215, 224, 230, 265, 302, 320, 337, 356, 382, 408, 426, 440, 488, 524, 549, 572, 592, 617, 650, 757, 769, 776, 806, 816, 877, 889, 924, 944, 958, 1012, 1049, 1071, 1079, 1100, 1125, 1150, 1178, 1184, 1195, 1218, 1221, 1264, 1283, 1298, 1356, 1390, 1410, 1416, 1418, 1453, 1456, 1485, 1497, 1504, 1506, 1513, 1556, 1592, 1610, 1797, 3048, 3067, 3072, 3073, 3124, 3142, 3145, 3157, 3187, 3191, 3535, 3649
Zero-point energy: 6.045 eV
Entropy at 298.15 K (vibrations below 60 cm^-1 counted as 60): 582.5 J/(mol K)
Rotational constants (GHz): 0.636, 0.217, 0.214

## O=C(Nc1ccccc1SCc1ccncn1)c1ccccc1, C18H15N3OS

Harmonic vibrations (cm^-1): 13, 31, 37, 48, 66, 77, 82, 103, 112, 160, 195, 212, 229, 270, 309, 329, 355, 374, 393, 410, 422, 444, 475, 490, 506, 550, 592, 595, 624, 645, 679, 683, 701, 703, 715, 718, 743, 774, 804, 809, 850, 850, 864, 865, 894, 905, 907, 952, 972, 978, 998, 1007, 1009, 1013, 1017, 1019, 1049, 1056, 1078, 1098, 1106, 1126, 1141, 1153, 1175, 1177, 1186, 1209, 1229, 1242, 1257, 1278, 1298, 1306, 1331, 1335, 1345, 1364, 1420, 1462, 1468, 1481, 1491, 1507, 1532, 1566, 1602, 1624, 1628, 1630, 1636, 1652, 1737, 3071, 3139, 3174, 3180, 3184, 3186, 3188, 3192, 3197, 3204, 3207, 3209, 3215, 3254, 3565
Zero-point energy: 8.041 eV
Entropy at 298.15 K (vibrations below 60 cm^-1 counted as 60): 598.4 J/(mol K)
Rotational constants (GHz): 0.385, 0.198, 0.173